Proton affinities (computed, gas phase, 298.15 K, from a machine-learned potential, ±0.8 kcal/mol)

CC(Cc1ccncc1)C(=O)Nc1cccc(P(C)C)c1C(N)=O:

{"ion_formed": "CC(Cc1cc[nH+]cc1)C(=O)Nc1cccc(P(C)C)c1C(N)=O", "atom": "N", "proton_affinity_kcal_per_mol": 232.3}
{"ion_formed": "CC(Cc1ccncc1)C(=O)Nc1cccc([PH+](C)C)c1C(N)=O", "atom": "P", "proton_affinity_kcal_per_mol": 230.9}
{"ion_formed": "CC(Cc1ccncc1)C(=[OH+])Nc1cccc(P(C)C)c1C(N)=O", "atom": "O", "proton_affinity_kcal_per_mol": 223.0}
{"ion_formed": "CC(Cc1ccncc1)C(=O)Nc1cccc(P(C)C)c1C(N)=[OH+]", "atom": "O", "proton_affinity_kcal_per_mol": 218.5}

CC(Cc1nnc2ccccc2n1)[Si](C)(C)C(=O)C1CCCC1N:

{"ion_formed": "CC(Cc1nnc2ccccc2n1)[Si](C)(C)C(=O)C1CCCC1[NH3+]", "atom": "N", "proton_affinity_kcal_per_mol": 244.5}
{"ion_formed": "CC(Cc1nc2ccccc2n[nH+]1)[Si](C)(C)C(=O)C1CCCC1N", "atom": "N", "proton_affinity_kcal_per_mol": 239.0}
{"ion_formed": "CC(Cc1nnc2ccccc2[nH+]1)[Si](C)(C)C(=O)C1CCCC1N", "atom": "N", "proton_affinity_kcal_per_mol": 229.9}
{"ion_formed": "CC(Cc1n[nH+]c2ccccc2n1)[Si](C)(C)C(=O)C1CCCC1N", "atom": "N", "proton_affinity_kcal_per_mol": 224.5}

CC(Cc1onnc1OC(F)(F)F)c1cccc(C(=O)O)c1:

{"ion_formed": "CC(Cc1onnc1OC(F)(F)F)c1cccc(C(O)=[OH+])c1", "atom": "O", "proton_affinity_kcal_per_mol": 202.4}
{"ion_formed": "CC(Cc1on[nH+]c1OC(F)(F)F)c1cccc(C(=O)O)c1", "atom": "N", "proton_affinity_kcal_per_mol": 198.8}
{"ion_formed": "CC(Cc1o[nH+]nc1OC(F)(F)F)c1cccc(C(=O)O)c1", "atom": "N", "proton_affinity_kcal_per_mol": 197.9}

CC(Cc1sccc1C(F)(F)F)(c1noc(Br)n1)c1cnsc1F:

{"ion_formed": "CC(Cc1sccc1C(F)(F)F)(c1noc(Br)n1)c1c[nH+]sc1F", "atom": "N", "proton_affinity_kcal_per_mol": 215.2}
{"ion_formed": "CC(Cc1sccc1C(F)(F)F)(c1noc(Br)[nH+]1)c1cnsc1F", "atom": "N", "proton_affinity_kcal_per_mol": 207.0}
{"ion_formed": "CC(Cc1sccc1C(F)(F)F)(c1nc(Br)o[nH+]1)c1cnsc1F", "atom": "N", "proton_affinity_kcal_per_mol": 200.1}

CC(Cl)CCC(C)(CB(O)O)C(=Cc1onnc1Cl)C(=O)O:

{"ion_formed": "CC(Cl)CCC(C)(CB(O)O)C(=Cc1on[nH+]c1Cl)C(=O)O", "atom": "N", "proton_affinity_kcal_per_mol": 194.4}
{"ion_formed": "CC(Cl)CCC(C)(CB(O)O)C(=Cc1onnc1Cl)C(O)=[OH+]", "atom": "O", "proton_affinity_kcal_per_mol": 194.0}
{"ion_formed": "CC(Cl)CCC(C)(CB(O)O)C(=Cc1o[nH+]nc1Cl)C(=O)O", "atom": "N", "proton_affinity_kcal_per_mol": 190.8}
{"ion_formed": "CC(Cl)CCC(C)(CB(O)[OH2+])C(=Cc1onnc1Cl)C(=O)O", "atom": "O", "proton_affinity_kcal_per_mol": 182.4}

CC(Cl)OC(=O)c1nnoc1S(N)(=O)=O:

{"ion_formed": "CC(Cl)OC(=O)c1[nH+]noc1S(N)(=O)=O", "atom": "N", "proton_affinity_kcal_per_mol": 186.3}
{"ion_formed": "CC(Cl)OC(=O)c1nnoc1S(N)(=O)=[OH+]", "atom": "O", "proton_affinity_kcal_per_mol": 180.7}
{"ion_formed": "CC(Cl)OC(=O)c1n[nH+]oc1S(N)(=O)=O", "atom": "N", "proton_affinity_kcal_per_mol": 178.4}
{"ion_formed": "CC(Cl)[OH+]C(=O)c1nnoc1S(N)(=O)=O", "atom": "O", "proton_affinity_kcal_per_mol": 171.9}

CC(Cl)Oc1nc(CC(O)OC(F)(F)F)cc(NC(=O)CCN)n1:

{"ion_formed": "CC(Cl)Oc1nc(CC(O)OC(F)(F)F)cc(NC(=O)CCN)[nH+]1", "atom": "N", "proton_affinity_kcal_per_mol": 232.8}
{"ion_formed": "CC(Cl)Oc1nc(NC(=O)CCN)cc(CC(O)OC(F)(F)F)[nH+]1", "atom": "N", "proton_affinity_kcal_per_mol": 232.3}
{"ion_formed": "CC(Cl)Oc1nc(CC(O)OC(F)(F)F)cc(NC(=O)CC[NH3+])n1", "atom": "N", "proton_affinity_kcal_per_mol": 226.4}
{"ion_formed": "CC(Cl)Oc1nc(CC(O)OC(F)(F)F)cc(NC(=[OH+])CCN)n1", "atom": "O", "proton_affinity_kcal_per_mol": 225.3}

CC(Cl)c1c(N(C)c2ccccc2S(C)(=O)=O)ncc2[nH]nnc12:

{"ion_formed": "CC(Cl)c1c(N(C)c2ccccc2S(C)(=O)=O)[nH+]cc2[nH]nnc12", "atom": "N", "proton_affinity_kcal_per_mol": 229.5}
{"ion_formed": "CC(Cl)c1c([NH+](C)c2ccccc2S(C)(=O)=O)ncc2[nH]nnc12", "atom": "N", "proton_affinity_kcal_per_mol": 226.8}
{"ion_formed": "CC(Cl)c1c(N(C)c2ccccc2S(C)(=O)=O)ncc2[nH]n[nH+]c12", "atom": "N", "proton_affinity_kcal_per_mol": 224.6}
{"ion_formed": "CC(Cl)c1c(N(C)c2ccccc2S(C)(=O)=O)ncc2[nH][nH+]nc12", "atom": "N", "proton_affinity_kcal_per_mol": 206.1}